**Tautomeric equilibria, calculated (gas phase, 298.15 K, ±3 kJ/mol)**

tautomer A: tautomer B | ΔH (A to B) (kJ/mol) | ΔG (A to B) (kJ/mol)
CN(C)C(NC(=O)c1ccccc1)[N+](=O)[O-]: CN(C)C(N=C(O)c1ccccc1)=[N+]([O-])O | 61 | 66
CN(C)C(NC(=O)c1ccccc1)[N+](=O)[O-]: CN(C)C(N=C(O)c1ccccc1)[N+](=O)[O-] | 34 | 37
CN(C)C(NC(=O)c1ccccc1)[N+](=O)[O-]: CN(C)C(NC(=O)c1ccccc1)=[N+]([O-])O | 56 | 56
CN(C)C(O)NC(=O)c1ccccc1: CN(C)C(O)N=C(O)c1ccccc1 | 48 | 49
CN(C)C(S)NC(=O)c1ccccc1: CN(C)C(S)N=C(O)c1ccccc1 | 31 | 33
CN(C)CNC(=O)c1ccccc1: CN(C)CN=C(O)c1ccccc1 | 35 | 38
COC(=O)C(Br)NC(=O)c1ccccc1: COC(O)=C(Br)N=C(O)c1ccccc1 | 140 | 141
COC(=O)C(Br)NC(=O)c1ccccc1: COC(=O)C(Br)N=C(O)c1ccccc1 | 51 | 54
COC(=O)C(Br)NC(=O)c1ccccc1: COC(O)=C(Br)NC(=O)c1ccccc1 | 103 | 106
COC(=O)C(C#N)NC(=O)c1ccccc1: COC(O)=C(C#N)NC(=O)c1ccccc1 | 53 | 56
COC(=O)C(C#N)NC(=O)c1ccccc1: COC(O)=C(C#N)N=C(O)c1ccccc1 | 92 | 94
COC(=O)C(C#N)NC(=O)c1ccccc1: COC(=O)C(C#N)N=C(O)c1ccccc1 | 48 | 52
COC(=O)C(C)NC(=O)c1ccccc1: COC(=O)C(C)N=C(O)c1ccccc1 | 52 | 57
COC(=O)C(C)NC(=O)c1ccccc1: COC(O)=C(C)NC(=O)c1ccccc1 | 93 | 95
COC(=O)C(C)NC(=O)c1ccccc1: COC(O)=C(C)N=C(O)c1ccccc1 | 150 | 151
COC(=O)C(C=O)NC(=O)c1ccccc1: COC(=O)C(=CO)N=C(O)c1ccccc1 | 23 | 28
COC(=O)C(C=O)NC(=O)c1ccccc1: COC(O)=C(C=O)N=C(O)c1ccccc1 | 67 | 71
COC(=O)C(C=O)NC(=O)c1ccccc1: COC(=O)C(C=O)N=C(O)c1ccccc1 | 53 | 55
COC(=O)C(C=O)NC(=O)c1ccccc1: COC(O)=C(C=O)NC(=O)c1ccccc1 | 26 | 30
COC(=O)C(CN)NC(=O)c1ccccc1: COC(=O)C(CN)N=C(O)c1ccccc1 | 47 | 52
COC(=O)C(CN)NC(=O)c1ccccc1: COC(O)=C(CN)NC(=O)c1ccccc1 | 85 | 87
COC(=O)C(CN)NC(=O)c1ccccc1: COC(O)=C(CN)N=C(O)c1ccccc1 | 117 | 121
COC(=O)C(CO)NC(=O)c1ccccc1: COC(=O)C(CO)N=C(O)c1ccccc1 | 52 | 54
COC(=O)C(CO)NC(=O)c1ccccc1: COC(O)=C(CO)NC(=O)c1ccccc1 | 108 | 107
COC(=O)C(CO)NC(=O)c1ccccc1: COC(O)=C(CO)N=C(O)c1ccccc1 | 126 | 128
COC(=O)C(Cl)NC(=O)c1ccccc1: COC(=O)C(Cl)N=C(O)c1ccccc1 | 51 | 55
COC(=O)C(Cl)NC(=O)c1ccccc1: COC(O)=C(Cl)NC(=O)c1ccccc1 | 98 | 101
COC(=O)C(Cl)NC(=O)c1ccccc1: COC(O)=C(Cl)N=C(O)c1ccccc1 | 135 | 136
COC(=O)C(NC(=O)c1ccccc1)C(=O)OC: COC(=O)C(NC(=O)c1ccccc1)=C(O)OC | 56 | 60
COC(=O)C(NC(=O)c1ccccc1)C(=O)OC: COC(=O)C(N=C(O)c1ccccc1)C(=O)OC | 55 | 59
COC(=O)C(NC(=O)c1ccccc1)C(=O)OC: COC(=O)C(N=C(O)c1ccccc1)=C(O)OC | 99 | 103